Bonds broken and formed, computed (isolated molecules, 298.15 K, bond dissociation enthalpies in kcal/mol, ±0.5 kcal/mol)

O=C1CC(CCl)CO1 + chloromethane, CCl → methane, C + O=C1OCC(CCl)C1Cl; broken H-C in O=C1CC(CCl)CO1 96.2, C-Cl in chloromethane, CCl 83.6; formed H-C in methane, C 104.7, C-Cl in O=C1OCC(CCl)C1Cl 76.4; ΔH 179.8 - 181.1 = -1.3 kcal/mol

O=C1CC(CO)CO1 + methane, C → CC(O)C1COC(=O)C1 + hydrogen, [H][H]; broken C-H in O=C1CC(CO)CO1 95.1, C-H in methane, C 104.7; formed C-C in CC(O)C1COC(=O)C1 86.8, H-H in hydrogen, [H][H] 104.1; ΔH 199.8 - 190.9 = 8.9 kcal/mol